**Vibrations (computed, isolated molecules, harmonic)**

**COC(=O)C/C=C\Oc1ccccc1, C11H12O3**

Frequencies (harmonic, cm-1): 14, 24, 38, 56, 135, 146, 156, 179, 193, 272, 316, 394, 419, 422, 471, 507, 549, 598, 621, 655, 704, 726, 768, 776, 840, 853, 911, 922, 951, 963, 982, 1000, 1007, 1019, 1044, 1060, 1099, 1134, 1171, 1186, 1188, 1206, 1223, 1234, 1259, 1289, 1324, 1354, 1366, 1432, 1463, 1480, 1492, 1497, 1509, 1531, 1640, 1649, 1731, 1798, 3038, 3066, 3114, 3148, 3179, 3180, 3185, 3192, 3204, 3209, 3214, 3217
Zero-point energy: 549.6 kJ/mol
Entropy at 298.15 K (vibrations below 60 cm^-1 counted as 60): 487.4 J/(mol K)
Rotational constants (GHz): 1.765, 0.244, 0.242

**C[Si](C)(C)[C@@H](N)C(=O)O, C5H13NO2Si**

Frequencies (harmonic, cm-1): 33, 81, 122, 147, 158, 165, 170, 185, 210, 217, 250, 290, 320, 336, 520, 579, 640, 675, 684, 702, 711, 730, 771, 805, 830, 857, 871, 877, 878, 931, 1087, 1097, 1241, 1257, 1292, 1294, 1300, 1331, 1419, 1456, 1459, 1462, 1468, 1474, 1479, 1672, 1820, 3026, 3030, 3031, 3041, 3105, 3111, 3112, 3113, 3118, 3130, 3514, 3555, 3599
Zero-point energy: 477.5 kJ/mol
Entropy at 298.15 K (vibrations below 60 cm^-1 counted as 60): 455.8 J/(mol K)
Rotational constants (GHz): 1.790, 1.074, 0.910

**COC(=O)COc1cccc(C(F)(F)F)c1, C10H9F3O3**

Frequencies (harmonic, cm-1): 5, 23, 36, 58, 127, 129, 150, 169, 186, 252, 278, 325, 330, 343, 366, 412, 463, 519, 531, 558, 590, 612, 650, 665, 709, 722, 754, 809, 873, 895, 910, 919, 996, 1014, 1022, 1054, 1088, 1119, 1132, 1174, 1183, 1187, 1211, 1217, 1244, 1262, 1309, 1320, 1354, 1380, 1414, 1479, 1481, 1496, 1498, 1509, 1536, 1653, 1660, 1824, 3057, 3070, 3124, 3154, 3187, 3198, 3214, 3214, 3227
Zero-point energy: 476.3 kJ/mol
Entropy at 298.15 K (vibrations below 60 cm^-1 counted as 60): 510.3 J/(mol K)
Rotational constants (GHz): 0.724, 0.358, 0.269

**c1coc([P@@H]C[C@@H]2CO2)c1, C7H9O2P**

Frequencies (harmonic, cm-1): 47, 55, 61, 126, 188, 255, 287, 375, 417, 457, 607, 658, 695, 749, 756, 816, 825, 856, 866, 882, 899, 916, 933, 985, 1027, 1058, 1099, 1114, 1143, 1157, 1177, 1196, 1220, 1244, 1250, 1296, 1403, 1436, 1468, 1506, 1534, 1595, 2410, 3047, 3098, 3109, 3127, 3205, 3257, 3268, 3290
Zero-point energy: 385.5 kJ/mol
Entropy at 298.15 K (vibrations below 60 cm^-1 counted as 60): 415.5 J/(mol K)
Rotational constants (GHz): 1.723, 0.908, 0.706

**c1coc([P@@H]C[C@H]2CO2)c1, C7H9O2P**

Frequencies (harmonic, cm-1): 43, 57, 67, 143, 185, 238, 300, 382, 418, 458, 607, 641, 720, 761, 781, 820, 841, 864, 871, 889, 898, 909, 922, 982, 1026, 1048, 1096, 1112, 1148, 1158, 1179, 1189, 1213, 1239, 1247, 1295, 1406, 1439, 1476, 1506, 1532, 1598, 2410, 3053, 3111, 3114, 3134, 3208, 3258, 3268, 3287
Zero-point energy: 386.1 kJ/mol
Entropy at 298.15 K (vibrations below 60 cm^-1 counted as 60): 413.7 J/(mol K)
Rotational constants (GHz): 1.782, 0.868, 0.693

**N#Cc1ccc(NS(=O)(=O)[C@@H]2CS[C@@H]3CCC[C@H]23)cc1, C14H16N2O2S2**

Frequencies (harmonic, cm-1): 17, 26, 31, 64, 84, 106, 126, 139, 169, 198, 218, 230, 270, 285, 289, 322, 340, 387, 410, 449, 477, 488, 507, 529, 548, 551, 562, 599, 634, 650, 658, 725, 743, 751, 764, 778, 828, 838, 858, 870, 871, 898, 918, 927, 929, 969, 970, 989, 995, 1034, 1037, 1054, 1078, 1119, 1137, 1151, 1168, 1190, 1202, 1203, 1225, 1227, 1234, 1255, 1266, 1281, 1289, 1308, 1323, 1324, 1330, 1337, 1349, 1361, 1376, 1384, 1435, 1480, 1488, 1494, 1499, 1516, 1549, 1622, 1660, 2280, 3032, 3048, 3055, 3067, 3068, 3089, 3102, 3109, 3114, 3126, 3132, 3180, 3207, 3212, 3230, 3586
Zero-point energy: 751.3 kJ/mol
Entropy at 298.15 K (vibrations below 60 cm^-1 counted as 60): 571.2 J/(mol K)
Rotational constants (GHz): 0.540, 0.165, 0.145